Calculated positions (Å) and forces (eV/Å, ±0.009), distorted molecules. Atoms in the order of the SMILES, hydrogens last

CP(C)C[C@H](N=O)C(F)F:

Energy above the relaxed shape: 5.345 eV

Positions:
C1 -1.033 1.635 0.215
P2 -0.456 0.855 -1.218
C3 -1.931 0.439 -1.910
C4 -0.108 -0.550 -0.287
C5 1.155 -0.431 0.698
N6 2.736 -0.355 -0.331
O7 3.126 0.722 -0.071
C8 1.534 -1.625 1.523
F9 0.384 -1.872 2.438
F10 2.741 -1.677 2.406
H11 -1.922 1.258 0.728
H12 -0.362 2.225 0.907
H13 -1.684 2.850 -0.227
H14 -2.535 -0.146 -1.305
H15 -2.439 1.194 -2.302
H16 -1.422 -0.313 -2.820
H17 0.336 -1.363 -0.879
H18 -0.792 -1.124 0.406
H19 1.195 0.352 1.244
H20 1.465 -2.599 1.041

Forces:
C1 -2.786 7.309 1.279
P2 3.132 2.525 0.352
C3 2.053 -5.573 -3.448
C4 3.491 -5.446 3.187
C5 1.339 -5.466 -4.351
N6 -2.224 1.244 1.734
O7 1.158 -0.121 -0.771
C8 -1.830 -2.420 2.790
F9 1.890 0.875 -0.750
F10 -3.103 1.062 -2.652
H11 0.459 -0.534 0.107
H12 -0.397 -1.276 -0.650
H13 1.732 -3.203 0.867
H14 -1.260 -1.220 1.120
H15 -1.992 3.200 -2.047
H16 -2.165 1.905 2.041
H17 -0.579 -0.084 -0.656
H18 -0.421 1.145 -1.003
H19 0.517 5.734 3.350
H20 0.988 0.343 -0.499

CN(/C=C\P(C)C)CC#N:

Energy above the relaxed shape: 1.146 eV

Positions:
C1 -0.425 3.140 -0.545
N2 -0.521 1.764 -0.787
C3 0.770 1.019 -0.649
C4 1.043 -0.236 -0.322
P5 -0.007 -1.631 0.029
C6 0.491 -2.040 1.652
C7 0.877 -2.901 -0.955
C8 -1.704 1.125 -0.456
C9 -1.802 0.933 1.042
N10 -1.904 0.909 2.145
H11 0.461 3.561 -0.907
H12 -1.323 3.604 -0.951
H13 -0.505 3.310 0.512
H14 1.552 1.758 -0.780
H15 2.115 -0.410 -0.308
H16 0.115 -2.904 2.024
H17 0.148 -1.280 2.437
H18 1.651 -2.063 1.788
H19 1.921 -2.847 -0.690
H20 0.723 -2.759 -1.962
H21 0.464 -3.845 -0.689
H22 -2.600 1.701 -0.812
H23 -1.758 0.076 -0.877

Forces:
C1 -2.028 0.489 1.038
N2 4.052 -2.926 -1.597
C3 -2.797 2.863 -0.067
C4 0.599 -0.196 -0.035
P5 -1.520 0.057 -1.605
C6 3.468 3.263 2.480
C7 0.174 0.497 2.293
C8 -1.789 -1.743 0.653
C9 -0.022 0.575 -7.007
N10 -0.421 -0.296 6.533
H11 1.129 0.590 -0.715
H12 0.243 0.345 -0.388
H13 0.266 0.503 0.926
H14 0.181 -0.318 -0.121
H15 0.128 -0.189 0.059
H16 -1.166 -2.975 0.682
H17 0.324 -0.618 -1.377
H18 -1.803 -0.098 -0.320
H19 0.468 -0.234 -0.121
H20 -0.217 0.468 -2.261
H21 -0.173 -0.885 0.272
H22 0.809 -0.448 0.417
H23 0.098 1.276 0.260